**Conformers, computed (isolated molecules, atoms numbered as in the SMILES, hydrogens last, from a machine-learned potential, ±0.4 kJ/mol)**

**C=C/C=C/OCC(=C)C(N)=O**

conformer	shape	ΔE (kJ/mol)
1	C1-C2-C3-C4 179°; C3-C4-O5-C6 -1°; C4-O5-C6-C7 -180°; O5-C6-C7-C8 119°; C6-C7-C9-N10 14°	0.00
2	C1-C2-C3-C4 -179°; C3-C4-O5-C6 -173°; C4-O5-C6-C7 -68°; O5-C6-C7-C8 123°; C6-C7-C9-N10 12°	2.97
3	C1-C2-C3-C4 180°; C3-C4-O5-C6 -5°; C4-O5-C6-C7 81°; O5-C6-C7-C8 5°; C6-C7-C9-N10 -155°	4.61
4	C1-C2-C3-C4 180°; C3-C4-O5-C6 168°; C4-O5-C6-C7 176°; O5-C6-C7-C8 120°; C6-C7-C9-N10 14°	6.44
5	C1-C2-C3-C4 -180°; C3-C4-O5-C6 180°; C4-O5-C6-C7 -178°; O5-C6-C7-C8 -119°; C6-C7-C9-N10 -15°	6.52

**C=C/C=C\OCC(=C)C(N)=O**

conformer	shape	ΔE (kJ/mol)
1	C1-C2-C3-C4 -179°; C3-C4-O5-C6 175°; C4-O5-C6-C7 -68°; O5-C6-C7-C8 123°; C6-C7-C9-N10 13°	0.00
2	C1-C2-C3-C4 -178°; C3-C4-O5-C6 -174°; C4-O5-C6-C7 -67°; O5-C6-C7-C8 123°; C6-C7-C9-N10 12°	0.14
3	C1-C2-C3-C4 179°; C3-C4-O5-C6 172°; C4-O5-C6-C7 176°; O5-C6-C7-C8 120°; C6-C7-C9-N10 14°	3.12
4	C1-C2-C3-C4 180°; C3-C4-O5-C6 -166°; C4-O5-C6-C7 81°; O5-C6-C7-C8 1°; C6-C7-C9-N10 -159°	4.52
5	C1-C2-C3-C4 -180°; C3-C4-O5-C6 166°; C4-O5-C6-C7 -85°; O5-C6-C7-C8 -108°; C6-C7-C9-N10 -147°	7.30